# Cube of single atoms of F and Li, Li9F9, calculated

Start (Å):
Li 1.81 0.06 -0.08
F 3.58 -0.03 -0.02
Li 3.84 1.74 -0.03
F 3.87 3.52 0.00
Li 2.43 3.92 0.07
F 0.62 3.83 -0.04
Li 0.06 2.66 -0.04
F 0.05 -0.03 2.87
Li 2.75 0.05 4.01
F 3.88 0.48 3.90
Li 3.81 2.44 3.80
F 3.39 3.82 3.89
Li 1.57 3.80 3.88
F 0.03 3.69 3.78
Li -0.05 1.81 3.88
F 3.93 0.07 1.89
Li 3.79 3.83 1.93
F -0.03 3.86 1.82

Relaxed: Li9F9
Energy released: 540 kcal/mol, ±2%

Relaxed positions (Å):
Li (1.24, 0.62, 0.86); F (2.49, 1.47, -0.03); Li (4.06, 2.13, 0.52); F (3.57, 3.88, 0.33); Li (2.12, 3.26, -0.51); F (0.50, 3.68, -0.91); Li (-0.62, 2.78, -0.07); F (1.22, -0.07, 2.52); Li (1.92, 0.49, 4.04); F (3.33, 1.32, 4.66); Li (4.47, 2.25, 3.71); F (3.47, 3.83, 3.69); Li (2.25, 2.84, 4.54); F (0.74, 1.94, 4.21); Li (-0.06, 1.22, 2.81); F (4.96, 2.33, 2.03); Li (4.08, 4.00, 2.02); F (-0.39, 1.53, 1.09)